Computed geometry and vibrations (gas phase, Å, at the energy minimum)

COC(=O)[C@@H](Br)[Si@](C)(CCl)n1nnnc1[C@@H](C)c1cccnn1, C12H16BrClN6O2Si:

39
COC(=O)[C@@H](Br)[Si@](C)(CCl)n1nnnc1[C@@H](C)c1cccnn1 C12H16BrClN6O2Si
C 0.765 0.069 -2.264
N -1.742 3.579 -1.081
H 3.683 -4.667 -0.609
H -2.036 3.896 2.259
N -1.899 2.258 -1.202
C 3.371 -4.394 0.396
C 2.690 -2.271 -0.260
N -1.764 -1.518 1.524
C -2.182 2.046 1.172
N -0.026 -0.698 0.503
H -1.982 -0.147 -1.401
Br 4.225 -0.058 -1.099
H 0.516 2.500 -0.121
H 4.039 -4.815 1.137
C -1.797 4.130 0.126
C -1.377 -0.739 0.540
H -0.082 0.726 -2.470
H -4.070 -0.214 0.834
H 0.531 -0.952 -2.559
C 1.382 1.891 0.126
H -1.652 5.200 0.146
H -2.339 1.399 2.025
C -2.014 3.403 1.299
C -2.115 1.512 -0.121
O 3.456 -2.971 0.569
H -4.368 0.173 -0.871
H 2.349 -4.724 0.562
H -3.854 -1.456 -0.391
C 2.781 -0.791 0.005
O 1.993 -2.749 -1.122
Si 1.218 0.128 -0.481
H 2.262 2.360 -0.313
C -2.283 0.031 -0.368
H 3.076 -0.600 1.033
N 0.411 -1.504 1.516
Cl 1.585 1.929 1.904
N -0.623 -1.979 2.105
C -3.740 -0.394 -0.187
H 1.612 0.409 -2.861

Harmonic vibrations (cm^-1): 25, 31, 35, 41, 47, 53, 60, 69, 80, 94, 124, 134, 143, 145, 158, 160, 181, 196, 209, 216, 219, 230, 239, 266, 296, 304, 330, 355, 371, 383, 437, 494, 571, 595, 613, 633, 641, 685, 709, 720, 724, 737, 768, 781, 788, 792, 809, 818, 838, 847, 865, 928, 968, 995, 1009, 1018, 1030, 1041, 1062, 1064, 1082, 1103, 1113, 1120, 1126, 1133, 1179, 1184, 1185, 1187, 1200, 1208, 1226, 1277, 1297, 1311, 1318, 1331, 1351, 1418, 1430, 1439, 1444, 1462, 1467, 1469, 1480, 1497, 1497, 1500, 1505, 1540, 1599, 1628, 1774, 3034, 3054, 3069, 3076, 3080, 3120, 3139, 3140, 3142, 3144, 3145, 3154, 3187, 3188, 3197, 3217
Zero-point energy: 180.6 kcal/mol
Entropy at 298.15 K (vibrations below 60 cm^-1 counted as 60): 714.2 J/(mol K)
Rotational constants (GHz): 0.298, 0.143, 0.118

COC(=O)[C@@H](Br)[Si@](C)(CCl)n1nnnc1[C@H](C)c1cccnn1, C12H16BrClN6O2Si:

39
COC(=O)[C@@H](Br)[Si@](C)(CCl)n1nnnc1[C@H](C)c1cccnn1 C12H16BrClN6O2Si
O 3.135 -0.759 2.054
H 4.259 -2.430 1.539
H -0.071 -1.172 2.287
H -1.378 -3.064 -1.522
N -4.208 0.104 -0.681
H 1.379 2.802 2.946
H 0.378 -2.869 -1.354
N -3.015 -0.435 -0.423
Cl -1.709 2.840 0.442
C 0.377 -0.141 -1.180
H 1.492 3.317 1.250
H -1.980 0.678 1.335
C -2.064 -0.430 -1.353
H -3.699 1.137 -3.844
C 1.611 2.477 1.933
Br 1.031 -0.111 4.229
H -0.837 -1.299 0.114
H -1.568 1.863 2.587
C 0.798 -0.522 2.341
H 4.177 -1.157 0.305
N 1.039 -0.015 -2.306
C -4.427 0.643 -1.874
H -0.448 -2.212 -2.771
H 2.648 2.147 1.897
H -5.413 1.064 -2.010
H -1.437 0.119 -3.343
C -2.245 0.125 -2.624
N 0.853 0.748 -0.277
C 1.951 -1.266 1.725
N 1.954 0.969 -2.093
C -0.760 -1.083 -0.951
N 1.864 1.431 -0.900
O 1.781 -2.162 0.935
C 4.250 -1.358 1.370
C -1.327 1.514 1.584
Si 0.488 1.114 1.430
H 5.130 -0.890 1.793
C -0.538 -2.395 -1.703
C -3.472 0.681 -2.892

Harmonic vibrations (cm^-1): 14, 26, 27, 36, 47, 57, 64, 75, 80, 95, 113, 129, 133, 148, 154, 162, 181, 186, 194, 203, 220, 235, 246, 270, 278, 322, 330, 356, 376, 392, 441, 485, 561, 624, 628, 636, 644, 694, 710, 719, 727, 733, 759, 767, 790, 806, 817, 822, 840, 845, 865, 893, 969, 992, 1005, 1020, 1030, 1055, 1060, 1066, 1083, 1101, 1114, 1121, 1125, 1138, 1179, 1184, 1186, 1200, 1218, 1225, 1233, 1273, 1299, 1304, 1315, 1321, 1329, 1414, 1431, 1447, 1450, 1456, 1460, 1470, 1480, 1498, 1498, 1505, 1506, 1541, 1601, 1630, 1770, 3048, 3052, 3059, 3070, 3089, 3125, 3127, 3139, 3140, 3144, 3145, 3157, 3190, 3191, 3197, 3214
Zero-point energy: 180.6 kcal/mol
Entropy at 298.15 K (vibrations below 60 cm^-1 counted as 60): 714.9 J/(mol K)
Rotational constants (GHz): 0.289, 0.142, 0.125

COC(=O)[C@@H](C#N)C(=O)c1cscn1, C8H6N2O3S:

20
COC(=O)[C@@H](C#N)C(=O)c1cscn1 C8H6N2O3S
O 0.016 -1.138 2.760
N -0.856 1.209 0.209
C -1.828 2.065 0.110
H 0.866 -2.155 -2.993
H 1.801 -1.508 1.117
C 0.641 -1.104 -0.611
C 0.884 -1.072 -2.918
C -1.998 0.880 2.204
C 0.060 -0.488 1.745
H -1.969 2.718 -0.736
C 1.208 -0.675 0.736
N 2.728 1.453 0.698
O 1.373 -0.674 -1.629
H -2.245 0.473 3.169
O -0.333 -1.803 -0.693
H -0.119 -0.682 -3.066
C -0.948 0.533 1.401
C 2.054 0.514 0.681
H 1.576 -0.644 -3.632
S -2.910 2.100 1.450

Harmonic vibrations (cm^-1): 34, 45, 73, 92, 118, 127, 145, 162, 178, 229, 282, 332, 368, 428, 482, 493, 509, 588, 625, 643, 684, 739, 783, 812, 842, 851, 899, 911, 927, 1022, 1056, 1082, 1186, 1207, 1218, 1229, 1278, 1296, 1326, 1365, 1465, 1479, 1498, 1506, 1533, 1769, 1800, 2301, 3071, 3082, 3156, 3192, 3236, 3267
Zero-point energy: 84.4 kcal/mol
Entropy at 298.15 K (vibrations below 60 cm^-1 counted as 60): 487.2 J/(mol K)
Rotational constants (GHz): 0.932, 0.447, 0.406

COC(=O)[C@@H](C(=O)O)N(C)c1nnon1, C6H8N4O5:

23
COC(=O)[C@@H](C(=O)O)N(C)c1nnon1 C6H8N4O5
H -2.068 -0.425 2.127
H 0.017 2.718 -1.077
N -0.880 -0.585 0.435
C -1.333 1.413 -0.956
H 3.469 -0.390 1.477
H -2.989 -0.610 0.611
H 3.261 1.384 1.395
O 0.461 -2.179 -2.288
N 0.324 -1.036 -1.543
H -0.966 1.341 1.129
C -0.574 0.808 0.258
C -0.496 -1.389 -0.591
C -2.101 -0.922 1.159
N -0.890 -2.708 -0.712
O 1.628 0.193 0.902
H -2.128 -1.994 1.319
O -0.878 2.559 -1.441
O -2.331 0.882 -1.353
C 3.048 0.434 0.915
O 1.390 2.123 -0.201
C 0.923 1.106 0.269
H 3.424 0.443 -0.104
N -0.311 -3.167 -1.730

Harmonic vibrations (cm^-1): 49, 54, 76, 85, 107, 130, 147, 153, 184, 199, 258, 288, 332, 339, 393, 418, 454, 493, 592, 632, 637, 688, 736, 761, 791, 818, 822, 915, 930, 941, 1038, 1053, 1054, 1109, 1156, 1185, 1200, 1222, 1245, 1249, 1261, 1337, 1369, 1378, 1457, 1462, 1485, 1495, 1498, 1499, 1504, 1534, 1652, 1755, 1845, 3048, 3050, 3075, 3127, 3164, 3169, 3196, 3486
Zero-point energy: 104.0 kcal/mol
Entropy at 298.15 K (vibrations below 60 cm^-1 counted as 60): 499.1 J/(mol K)
Rotational constants (GHz): 0.767, 0.573, 0.450

COC(=O)[C@@H](C(=O)O)c1nncc(NO)c1N, C8H10N4O5:

27
COC(=O)[C@@H](C(=O)O)c1nncc(NO)c1N C8H10N4O5
H -0.336 -3.564 -1.427
C -1.540 1.409 2.027
H 1.315 1.440 3.393
H -0.428 0.843 5.103
O -0.360 -1.662 -2.262
N 0.437 0.931 3.433
N -1.458 1.117 -0.230
N 1.784 0.138 1.169
C -0.221 1.006 2.192
H -2.131 1.713 2.876
C -0.195 0.708 -0.155
C -0.312 -3.091 -2.405
N -2.152 1.451 0.846
O 1.527 -1.766 -1.054
C 0.638 -1.131 -1.574
H 0.595 -3.378 -2.927
O -1.270 1.415 -2.806
O 0.683 0.927 -3.741
C 0.512 0.381 -1.455
C 0.483 0.580 1.068
O -0.318 1.548 4.460
H -1.191 -3.348 -2.983
H 2.016 -0.228 2.080
H 1.536 0.752 -1.390
C -0.037 0.949 -2.778
H 2.073 -0.493 0.431
H -1.652 1.354 -1.891

Harmonic vibrations (cm^-1): 34, 54, 66, 81, 110, 126, 145, 151, 170, 201, 235, 245, 260, 309, 314, 344, 350, 372, 412, 487, 535, 537, 586, 601, 615, 622, 688, 734, 744, 779, 798, 830, 870, 886, 909, 938, 950, 964, 1012, 1063, 1073, 1147, 1186, 1192, 1221, 1258, 1264, 1285, 1302, 1333, 1338, 1345, 1400, 1413, 1480, 1484, 1499, 1505, 1511, 1530, 1607, 1632, 1704, 1767, 1823, 3072, 3085, 3159, 3169, 3193, 3237, 3474, 3486, 3612, 3821
Zero-point energy: 126.9 kcal/mol
Entropy at 298.15 K (vibrations below 60 cm^-1 counted as 60): 533.1 J/(mol K)
Rotational constants (GHz): 0.814, 0.304, 0.264

COC(=O)[C@@H](C(=O)c1cccc([C@@H](Cl)CO)c1)c1nc[nH]n1, C14H14ClN3O4:

36
COC(=O)[C@@H](C(=O)c1cccc([C@@H](Cl)CO)c1)c1nc[nH]n1 C14H14ClN3O4
H -1.600 0.835 -5.584
C 3.621 -0.175 1.849
H -1.937 -0.750 -1.561
N -3.550 1.331 1.641
C 1.541 0.163 0.518
O 5.981 -0.729 1.584
C -2.755 0.530 -0.099
H 4.569 -1.150 0.215
H 1.974 1.057 0.090
C -0.319 -1.368 0.634
H 3.836 0.833 1.503
O -2.968 2.126 -2.416
C -1.867 0.300 -1.274
O 0.171 1.529 -1.484
H 6.065 -0.669 2.540
C 0.371 -2.118 1.582
N -2.509 1.469 0.795
C -0.408 0.621 -0.932
C 2.229 -0.580 1.467
C -4.355 0.337 1.233
H -0.084 -3.005 2.000
C 0.267 -0.224 0.096
H 2.158 -2.301 2.752
H -5.249 0.047 1.756
H -1.309 -1.678 0.333
C -2.291 1.137 -2.467
H -3.139 1.461 -4.927
C 1.635 -1.728 1.998
C -2.067 1.377 -4.771
N -3.879 -0.204 0.130
O -1.797 0.608 -3.592
C 4.666 -1.135 1.300
H -1.639 2.371 -4.672
Cl 3.811 -0.108 3.643
H 4.459 -2.142 1.677
H -3.632 1.933 2.439

Harmonic vibrations (cm^-1): 15, 23, 36, 38, 56, 64, 75, 100, 105, 124, 147, 155, 163, 180, 199, 222, 268, 270, 305, 334, 348, 363, 377, 393, 427, 451, 492, 541, 564, 602, 636, 672, 682, 686, 698, 710, 730, 788, 807, 861, 864, 870, 925, 935, 946, 950, 976, 995, 1003, 1008, 1016, 1051, 1067, 1084, 1108, 1111, 1121, 1177, 1180, 1185, 1194, 1204, 1208, 1221, 1236, 1275, 1292, 1295, 1309, 1335, 1344, 1352, 1390, 1390, 1427, 1476, 1478, 1485, 1497, 1499, 1500, 1508, 1523, 1555, 1636, 1652, 1751, 1814, 3020, 3068, 3088, 3098, 3117, 3153, 3184, 3185, 3191, 3194, 3208, 3273, 3676, 3807
Zero-point energy: 172.1 kcal/mol
Entropy at 298.15 K (vibrations below 60 cm^-1 counted as 60): 637.5 J/(mol K)
Rotational constants (GHz): 0.456, 0.127, 0.109